**Bond strengths, calculated (isolated molecules, 298.15 K, some bonds left out, ±0.5 kcal/mol)**

c1coc(C2=NCCO2)c1:

| bond | radicals formed | bond dissociation enthalpy (kcal/mol) |
| --- | --- | --- |
| C-H | [CH]1COC(c2ccco2)=N1 + hydrogen atom, [H] | 83.6 |
| C-H | [CH]1CN=C(c2ccco2)O1 + hydrogen atom, [H] | 95.4 |
| C-H | [c]1ccc(C2=NCCO2)o1 + hydrogen atom, [H] | 120.0 |
| C-H | [c]1coc(C2=NCCO2)c1 + hydrogen atom, [H] | 120.2 |
| C-H | [c]1ccoc1C1=NCCO1 + hydrogen atom, [H] | 120.8 |
| C-C | [c]1ccco1 + [C]1=NCCO1 | 128.6 |

BrC1CCCC(Br)O1:

| bond | radicals formed | bond dissociation enthalpy (kcal/mol) |
| --- | --- | --- |
| C-Br | bromine atom, [Br] + BrC1CCC[CH]O1 | 67.9 |
| C-H | Br[C]1CCCC(Br)O1 + hydrogen atom, [H] | 96.2 |
| C-H | BrC1C[CH]CC(Br)O1 + hydrogen atom, [H] | 99.8 |

BrC1CCCC(Cc2ccccc2)O1:

| bond | radicals formed | bond dissociation enthalpy (kcal/mol) |
| --- | --- | --- |
| C-Br | bromine atom, [Br] + [CH]1CCCC(Cc2ccccc2)O1 | 71.4 |
| C-C | BrC1CCC[CH]O1 + benzyl radical, [CH2]c1ccccc1 | 78.5 |
| C-H | BrC1CCCC([CH]c2ccccc2)O1 + hydrogen atom, [H] | 89.9 |
| C-H | BrC1CCC[C](Cc2ccccc2)O1 + hydrogen atom, [H] | 96.7 |
| C-H | Br[C]1CCCC(Cc2ccccc2)O1 + hydrogen atom, [H] | 98.1 |
| C-H | BrC1C[CH]CC(Cc2ccccc2)O1 + hydrogen atom, [H] | 99.8 |
| C-H | BrC1CC[CH]C(Cc2ccccc2)O1 + hydrogen atom, [H] | 100.5 |
| C-C | [CH2]C1CCCC(Br)O1 + phenyl radical, [c]1ccccc1 | 104.5 |
| C-H | BrC1CCCC(Cc2c[c]ccc2)O1 + hydrogen atom, [H] | 112.6 |
| C-H | BrC1CCCC(Cc2[c]cccc2)O1 + hydrogen atom, [H] | 112.7 |
| C-H | BrC1CCCC(Cc2cc[c]cc2)O1 + hydrogen atom, [H] | 112.9 |

BrC1CCCC(c2ccccc2)O1:

| bond | radicals formed | bond dissociation enthalpy (kcal/mol) |
| --- | --- | --- |
| C-Br | bromine atom, [Br] + [CH]1CCCC(c2ccccc2)O1 | 71.2 |
| C-H | BrC1CCC[C](c2ccccc2)O1 + hydrogen atom, [H] | 86.3 |
| C-H | Br[C]1CCCC(c2ccccc2)O1 + hydrogen atom, [H] | 98.0 |
| C-H | BrC1C[CH]CC(c2ccccc2)O1 + hydrogen atom, [H] | 99.8 |
| C-H | BrC1CC[CH]C(c2ccccc2)O1 + hydrogen atom, [H] | 100.7 |
| C-C | BrC1CCC[CH]O1 + phenyl radical, [c]1ccccc1 | 101.9 |
| C-H | BrC1CCCC(c2c[c]ccc2)O1 + hydrogen atom, [H] | 112.5 |
| C-H | BrC1CCCC(c2cc[c]cc2)O1 + hydrogen atom, [H] | 112.9 |
| C-H | BrC1CCCC(c2[c]cccc2)O1 + hydrogen atom, [H] | 112.9 |

C#CC1CCCC(Br)O1:

| bond | radicals formed | bond dissociation enthalpy (kcal/mol) |
| --- | --- | --- |
| C-Br | C#CC1CCC[CH]O1 + bromine atom, [Br] | 71.0 |
| C-H | C#C[C]1CCCC(Br)O1 + hydrogen atom, [H] | 87.0 |
| C-H | C#CC1CCC[C](Br)O1 + hydrogen atom, [H] | 98.4 |
| C-H | C#CC1C[CH]CC(Br)O1 + hydrogen atom, [H] | 99.8 |
| C-H | C#CC1[CH]CCC(Br)O1 + hydrogen atom, [H] | 101.1 |
| C-C | [C]#C + BrC1CCC[CH]O1 | 120.9 |
| C-H | [C]#CC1CCCC(Br)O1 + hydrogen atom, [H] | 133.6 |

C#CC1CCCC(C#N)O1:

| bond | radicals formed | bond dissociation enthalpy (kcal/mol) |
| --- | --- | --- |
| C-H | C#C[C]1CCCC(C#N)O1 + hydrogen atom, [H] | 86.9 |
| C-H | C#CC1CCC[C](C#N)O1 + hydrogen atom, [H] | 88.5 |
| C-H | C#CC1C[CH]CC(C#N)O1 + hydrogen atom, [H] | 99.7 |
| C-H | C#CC1CC[CH]C(C#N)O1 + hydrogen atom, [H] | 101.4 |
| C-H | C#CC1[CH]CCC(C#N)O1 + hydrogen atom, [H] | 101.5 |
| C-C | C#CC1CCC[CH]O1 + [C]#N | 114.9 |
| C-C | [C]#C + N#CC1CCC[CH]O1 | 120.9 |
| C-H | [C]#CC1CCCC(C#N)O1 + hydrogen atom, [H] | 133.2 |

C#CC1CCCC(C(=O)O)O1:

| bond | radicals formed | bond dissociation enthalpy (kcal/mol) |
| --- | --- | --- |
| C-H | C#C[C]1CCCC(C(=O)O)O1 + hydrogen atom, [H] | 86.7 |
| C-C | C#CC1CCC[CH]O1 + O=[C]O | 88.8 |
| C-H | C#CC1CC[CH]C(C(=O)O)O1 + hydrogen atom, [H] | 100.9 |
| C-H | C#CC1[CH]CCC(C(=O)O)O1 + hydrogen atom, [H] | 100.9 |
| C-H | C#CC1C[CH]CC(C(=O)O)O1 + hydrogen atom, [H] | 101.4 |
| C-O | C#CC1CCCC([C]=O)O1 + hydroxyl radical, [OH] | 109.3 |
| O-H | C#CC1CCCC(C([O])=O)O1 + hydrogen atom, [H] | 110.8 |
| C-C | [C]#C + O=C(O)C1CCC[CH]O1 | 120.6 |
| C-H | [C]#CC1CCCC(C(=O)O)O1 + hydrogen atom, [H] | 133.8 |

C#CC1CCCC(C(C)(C)C)O1:

| bond | radicals formed | bond dissociation enthalpy (kcal/mol) |
| --- | --- | --- |
| C-C | C#CC1CCC[CH]O1 + tert-butyl radical, C[C](C)C | 85.2 |
| C-H | C#C[C]1CCCC(C(C)(C)C)O1 + hydrogen atom, [H] | 85.7 |
| C-C | C#CC1CCCC([C](C)C)O1 + methyl radical, [CH3] | 87.5 |
| C-H | C#CC1CCC[C](C(C)(C)C)O1 + hydrogen atom, [H] | 95.7 |
| C-H | C#CC1C[CH]CC(C(C)(C)C)O1 + hydrogen atom, [H] | 99.2 |
| C-H | C#CC1CC[CH]C(C(C)(C)C)O1 + hydrogen atom, [H] | 100.0 |
| C-H | C#CC1[CH]CCC(C(C)(C)C)O1 + hydrogen atom, [H] | 101.0 |
| C-H | C#CC1CCCC(C([CH2])(C)C)O1 + hydrogen atom, [H] | 102.0 |
| C-C | [C]#C + CC(C)(C)C1CCC[CH]O1 | 120.2 |
| C-H | [C]#CC1CCCC(C(C)(C)C)O1 + hydrogen atom, [H] | 132.5 |